# Isomers, calculated (gas phase, 298.15 K)

## C11H11ClO3 (±0.2 kcal/mol)

isomer: relative enthalpy (kcal/mol)
O=C1OC[C@H](Oc2ccccc2)[C@@H]1CCl: 0.0
O=C1OC[C@H](Oc2ccccc2)[C@H]1CCl: 0.7

## C14H19NO3S2 (±0.9 kcal/mol)

O=S(=O)(Nc1ccccc1)[C@]12CCOC[C@H]1CCCS2: 0.0
O=S(=O)(Nc1ccccc1)[C@H]1CCS[C@H]2OCCC[C@@H]12: 0.9
O=S(=O)(NC1CCCCC1)[C@H]1Oc2ccccc2CS1: 1.6

## C11H13N (±0.2 kcal/mol)

C=CC[C@H]1C[C@@H]1c1ccncc1: 0.0
C=CC[C@H]1C[C@H]1c1ccncc1: 1.2

## C8H16N2O (±0.5 kcal/mol)

OCN1CCN(C2CC2)CC1: 0.0
C=C[C@H](N/C=C\CO)N(C)C: 8.5
CN(C)[C@H]1CC[C@H](/C=N/O)C1: 11.2